# Conformers of COC[C@@H]1CC[C@@H](Oc2ccccc2)C1=O (computed, isolated molecules, atoms numbered as in the SMILES, hydrogens last, from a machine-learned potential, ±0.1 kcal/mol)

conformer: shape, relative energy (kcal/mol)
1: C1-O2-C3-C4 176°; O2-C3-C4-C5 60°; C6-C7-O8-C9 -157°; C7-O8-C9-C10 165°, 0.00
2: C1-O2-C3-C4 177°; O2-C3-C4-C5 52°; C6-C7-O8-C9 -168°; C7-O8-C9-C10 169°, 0.03
3: C1-O2-C3-C4 173°; O2-C3-C4-C5 56°; C6-C7-O8-C9 -77°; C7-O8-C9-C10 178°, 0.88
4: C1-O2-C3-C4 -179°; O2-C3-C4-C5 -63°; C6-C7-O8-C9 -150°; C7-O8-C9-C10 -23°, 1.31